**Bond lengths and angles (computed, isolated molecules, atoms numbered as in the SMILES, hydrogens last)**

**CN(C)[C@@H](N)C(=O)NCCF**

bond     length (Å)
C1-N2    1.455
N2-C3    1.460
N2-C4    1.461
C4-N5    1.449
C4-C6    1.535
C6=O7    1.222
C6-N8    1.348
N8-C9    1.444
C9-C10   1.509
C10-F11  1.391

angle       value (degrees)
C1-N2-C3    110.0
C1-N2-C4    110.7
C3-N2-C4    111.9
N2-C4-N5    114.9
N2-C4-C6    109.3
N5-C4-C6    109.3
C4-C6-O7    122.1
C4-C6-N8    114.1
O7-C6-N8    123.7
C6-N8-C9    120.7
N8-C9-C10   112.3
C9-C10-F11  109.2

**CC(C)COCOCS(C)(=O)=O**

bond    length (Å)
C1-C2   1.523
C2-C3   1.522
C2-C4   1.513
C4-O5   1.431
O5-C6   1.378
C6-O7   1.422
O7-C8   1.399
C8-S9   1.792
S9-C10  1.763
S9=O11  1.434
S9=O12  1.434

angle       value (degrees)
C1-C2-C3    111.5
C1-C2-C4    109.0
C3-C2-C4    111.3
C2-C4-O5    109.0
C4-O5-C6    113.2
O5-C6-O7    113.1
C6-O7-C8    113.4
O7-C8-S9    110.3
C8-S9-C10   102.8
C8-S9-O11   109.0
C8-S9-O12   106.2
C10-S9-O11  107.9
C10-S9-O12  109.2
O11-S9-O12  120.3

**CC[C@H]1C=C[C@@H](c2ccc(C#N)cc2)C=C1**

bond     length (Å)
C1-C2    1.522
C2-C3    1.539
C3-C4    1.499
C4=C5    1.333
C5-C6    1.504
C6-C7    1.517
C7:C8    1.396
C8:C9    1.385
C9:C10   1.398
C10-C11  1.434
C11#N12  1.158
C10:C13  1.394
C13:C14  1.389
C6-C15   1.504
C15=C16  1.333
C16-C3   1.499
C14:C7   1.393

angle      value (degrees)
C1-C2-C3   113.7
C2-C3-C4   111.7
C2-C3-C16  111.6
C4-C3-C16  111.6
C3-C4-C5   124.4
C4-C5-C6   123.9
C5-C6-C7   110.7
C5-C6-C15  111.8
C7-C6-C15  110.7
C6-C7-C8   119.9
C6-C7-C14  121.1
C8-C7-C14  119.0
C7-C8-C9   120.8
C8-C9-C10  119.7

**CC[C@H]1C=C[C@H](c2ccc(C#N)cc2)C=C1**

bond     length (Å)
C1-C2    1.521
C2-C3    1.541
C3-C4    1.498
C4=C5    1.333
C5-C6    1.503
C6-C7    1.517
C7:C8    1.392
C8:C9    1.389
C9:C10   1.394
C10-C11  1.434
C11#N12  1.158
C10:C13  1.398
C13:C14  1.385
C6-C15   1.504
C15=C16  1.333
C16-C3   1.498
C14:C7   1.396

angle      value (degrees)
C1-C2-C3   113.6
C2-C3-C4   111.2
C2-C3-C16  111.2
C4-C3-C16  111.7
C3-C4-C5   124.4
C4-C5-C6   123.8
C5-C6-C7   110.5
C5-C6-C15  111.9
C7-C6-C15  110.6
C6-C7-C8   121.1
C6-C7-C14  119.9
C8-C7-C14  119.0
C7-C8-C9   120.9
C8-C9-C10  119.6

**Br[C@@H]1OCCc2cccnc21**

bond     length (Å)
Br1-C2   2.005
C2-O3    1.371
O3-C4    1.428
C4-C5    1.515
C5-C6    1.504
C6:C7    1.393
C7:C8    1.385
C8:C9    1.393
C9:N10   1.330
N10:C11  1.335
C11-C2   1.501
C11:C6   1.393

angle       value (degrees)
Br1-C2-O3   110.8
Br1-C2-C11  107.6
O3-C2-C11   114.5
C2-O3-C4    113.2
O3-C4-C5    110.2
C4-C5-C6    110.5
C5-C6-C7    122.6
C5-C6-C11   120.2
C7-C6-C11   117.2
C6-C7-C8    119.4
C7-C8-C9    118.5
C8-C9-N10   123.2
C9-N10-C11  117.4
N10-C11-C2  115.8